## Calculated tautomeric equilibria (isolated molecules, 298.15 K, ±0.3 to 0.7 kcal/mol)

tautomer A                           tautomer B                           ΔH (A to B) (kcal/mol)  ΔG (A to B) (kcal/mol)
[N-]=[N+]=NC(O)=CCF                  [N-]=[N+]=NC(=O)CCF                  -18.5                   -18.5
[N-]=[N+]=NC(O)=CCc1ccccc1           [N-]=[N+]=NC(=O)CCc1ccccc1           -20.0                   -19.6
[N-]=[N+]=NC(O)=CF                   [N-]=[N+]=NC(=O)CF                   -19.3                   -19.4
[N-]=[N+]=NC(O)C=N                   [N-]=[N+]=NC(=O)CN                   -17.3                   -18.0
[N-]=[N+]=NC(O)=CN                   [N-]=[N+]=NC(=O)CN                   -16.2                   -16.9
[N-]=[N+]=NC(O)C=O                   [N-]=[N+]=NC(=O)CO                   -14.0                   -13.9
[N-]=[N+]=NC(O)=CO                   [N-]=[N+]=NC(=O)CO                   -19.8                   -19.7
[N-]=[N+]=NC(O)=COc1ccccc1           [N-]=[N+]=NC(=O)COc1ccccc1           -16.9                   -16.5
[N-]=[N+]=NC(O)=C[SiH3]              [N-]=[N+]=NC(=O)C[SiH3]              -17.8                   -18.2
[N-]=[N+]=NC(O)=Cc1ccc(C(F)(F)F)cc1  [N-]=[N+]=NC(=O)Cc1ccc(C(F)(F)F)cc1  -16.2                   -16.3